## Bond lengths and angles, computed (isolated molecules, atoms numbered as in the SMILES, hydrogens last)

### CS(=O)(=O)[C@H]1N[C@@H]1c1ccco1

{"bond": "C1-S2", "length_angstrom": 1.764}
{"bond": "S2=O3", "length_angstrom": 1.437}
{"bond": "S2=O4", "length_angstrom": 1.431}
{"bond": "S2-C5", "length_angstrom": 1.763}
{"bond": "C5-N6", "length_angstrom": 1.459}
{"bond": "N6-C7", "length_angstrom": 1.476}
{"bond": "C7-C8", "length_angstrom": 1.464}
{"bond": "C8:C9", "length_angstrom": 1.357}
{"bond": "C9:C10", "length_angstrom": 1.432}
{"bond": "C10:C11", "length_angstrom": 1.354}
{"bond": "C11:O12", "length_angstrom": 1.361}
{"bond": "C7-C5", "length_angstrom": 1.481}
{"bond": "O12:C8", "length_angstrom": 1.359}

{"angle": "C1-S2-O3", "value_degrees": 108.0}
{"angle": "C1-S2-O4", "value_degrees": 108.4}
{"angle": "C1-S2-C5", "value_degrees": 103.0}
{"angle": "O3-S2-O4", "value_degrees": 120.6}
{"angle": "O3-S2-C5", "value_degrees": 106.7}
{"angle": "O4-S2-C5", "value_degrees": 108.7}
{"angle": "S2-C5-N6", "value_degrees": 118.4}
{"angle": "S2-C5-C7", "value_degrees": 115.9}
{"angle": "N6-C5-C7", "value_degrees": 60.2}
{"angle": "C5-N6-C7", "value_degrees": 60.6}
{"angle": "N6-C7-C8", "value_degrees": 118.1}
{"angle": "N6-C7-C5", "value_degrees": 59.2}
{"angle": "C8-C7-C5", "value_degrees": 120.7}
{"angle": "C7-C8-C9", "value_degrees": 132.0}

### CS(=O)(=O)[C@H]1N[C@H]1c1cccs1

{"bond": "C1-S2", "length_angstrom": 1.763}
{"bond": "S2=O3", "length_angstrom": 1.437}
{"bond": "S2=O4", "length_angstrom": 1.432}
{"bond": "S2-C5", "length_angstrom": 1.777}
{"bond": "C5-N6", "length_angstrom": 1.462}
{"bond": "N6-C7", "length_angstrom": 1.459}
{"bond": "C7-C8", "length_angstrom": 1.478}
{"bond": "C8:C9", "length_angstrom": 1.368}
{"bond": "C9:C10", "length_angstrom": 1.422}
{"bond": "C10:C11", "length_angstrom": 1.365}
{"bond": "C11:S12", "length_angstrom": 1.712}
{"bond": "C7-C5", "length_angstrom": 1.497}
{"bond": "S12:C8", "length_angstrom": 1.725}

{"angle": "C1-S2-O3", "value_degrees": 108.4}
{"angle": "C1-S2-O4", "value_degrees": 107.8}
{"angle": "C1-S2-C5", "value_degrees": 105.7}
{"angle": "O3-S2-O4", "value_degrees": 120.3}
{"angle": "O3-S2-C5", "value_degrees": 107.3}
{"angle": "O4-S2-C5", "value_degrees": 106.4}
{"angle": "S2-C5-N6", "value_degrees": 117.2}
{"angle": "S2-C5-C7", "value_degrees": 122.5}
{"angle": "N6-C5-C7", "value_degrees": 59.1}
{"angle": "C5-N6-C7", "value_degrees": 61.7}
{"angle": "N6-C7-C8", "value_degrees": 122.7}
{"angle": "N6-C7-C5", "value_degrees": 59.3}
{"angle": "C8-C7-C5", "value_degrees": 124.2}
{"angle": "C7-C8-C9", "value_degrees": 130.5}

### CS(=O)(=O)[C@H]1N[C@@H]1c1cccs1

{"bond": "C1-S2", "length_angstrom": 1.764}
{"bond": "S2=O3", "length_angstrom": 1.437}
{"bond": "S2=O4", "length_angstrom": 1.431}
{"bond": "S2-C5", "length_angstrom": 1.763}
{"bond": "C5-N6", "length_angstrom": 1.458}
{"bond": "N6-C7", "length_angstrom": 1.466}
{"bond": "C7-C8", "length_angstrom": 1.473}
{"bond": "C8:C9", "length_angstrom": 1.367}
{"bond": "C9:C10", "length_angstrom": 1.422}
{"bond": "C10:C11", "length_angstrom": 1.365}
{"bond": "C11:S12", "length_angstrom": 1.713}
{"bond": "C7-C5", "length_angstrom": 1.488}
{"bond": "S12:C8", "length_angstrom": 1.719}

{"angle": "C1-S2-O3", "value_degrees": 108.1}
{"angle": "C1-S2-O4", "value_degrees": 108.3}
{"angle": "C1-S2-C5", "value_degrees": 103.3}
{"angle": "O3-S2-O4", "value_degrees": 120.6}
{"angle": "O3-S2-C5", "value_degrees": 106.6}
{"angle": "O4-S2-C5", "value_degrees": 108.6}
{"angle": "S2-C5-N6", "value_degrees": 118.3}
{"angle": "S2-C5-C7", "value_degrees": 115.7}
{"angle": "N6-C5-C7", "value_degrees": 59.7}
{"angle": "C5-N6-C7", "value_degrees": 61.2}
{"angle": "N6-C7-C8", "value_degrees": 117.0}
{"angle": "N6-C7-C5", "value_degrees": 59.2}
{"angle": "C8-C7-C5", "value_degrees": 120.7}
{"angle": "C7-C8-C9", "value_degrees": 127.4}

### C[S@](=O)[C@H]1N[C@@H]1C(=O)O

{"bond": "C1-S2", "length_angstrom": 1.795}
{"bond": "S2=O3", "length_angstrom": 1.486}
{"bond": "S2-C4", "length_angstrom": 1.805}
{"bond": "C4-N5", "length_angstrom": 1.452}
{"bond": "N5-C6", "length_angstrom": 1.472}
{"bond": "C6-C7", "length_angstrom": 1.500}
{"bond": "C7=O8", "length_angstrom": 1.198}
{"bond": "C7-O9", "length_angstrom": 1.340}
{"bond": "C6-C4", "length_angstrom": 1.479}

{"angle": "C1-S2-O3", "value_degrees": 106.6}
{"angle": "C1-S2-C4", "value_degrees": 95.3}
{"angle": "O3-S2-C4", "value_degrees": 103.5}
{"angle": "S2-C4-N5", "value_degrees": 115.0}
{"angle": "S2-C4-C6", "value_degrees": 115.0}
{"angle": "N5-C4-C6", "value_degrees": 60.3}
{"angle": "C4-N5-C6", "value_degrees": 60.8}
{"angle": "N5-C6-C7", "value_degrees": 115.0}
{"angle": "N5-C6-C4", "value_degrees": 58.9}
{"angle": "C7-C6-C4", "value_degrees": 118.5}
{"angle": "C6-C7-O8", "value_degrees": 122.9}
{"angle": "C6-C7-O9", "value_degrees": 114.0}
{"angle": "O8-C7-O9", "value_degrees": 123.1}

### C[S@](=O)[C@@H]1N[C@H]1C(=O)O

{"bond": "C1-S2", "length_angstrom": 1.792}
{"bond": "S2=O3", "length_angstrom": 1.485}
{"bond": "S2-C4", "length_angstrom": 1.806}
{"bond": "C4-N5", "length_angstrom": 1.452}
{"bond": "N5-C6", "length_angstrom": 1.470}
{"bond": "C6-C7", "length_angstrom": 1.498}
{"bond": "C7=O8", "length_angstrom": 1.199}
{"bond": "C7-O9", "length_angstrom": 1.339}
{"bond": "C6-C4", "length_angstrom": 1.481}

{"angle": "C1-S2-O3", "value_degrees": 107.8}
{"angle": "C1-S2-C4", "value_degrees": 96.0}
{"angle": "O3-S2-C4", "value_degrees": 103.9}
{"angle": "S2-C4-N5", "value_degrees": 114.6}
{"angle": "S2-C4-C6", "value_degrees": 116.3}
{"angle": "N5-C4-C6", "value_degrees": 60.1}
{"angle": "C4-N5-C6", "value_degrees": 60.9}
{"angle": "N5-C6-C7", "value_degrees": 115.3}
{"angle": "N5-C6-C4", "value_degrees": 59.0}
{"angle": "C7-C6-C4", "value_degrees": 118.5}
{"angle": "C6-C7-O8", "value_degrees": 122.8}
{"angle": "C6-C7-O9", "value_degrees": 114.1}
{"angle": "O8-C7-O9", "value_degrees": 123.1}

### C[S@](=O)[C@H]1N[C@H]1C(F)F

{"bond": "C1-S2", "length_angstrom": 1.795}
{"bond": "S2=O3", "length_angstrom": 1.488}
{"bond": "S2-C4", "length_angstrom": 1.805}
{"bond": "C4-N5", "length_angstrom": 1.456}
{"bond": "N5-C6", "length_angstrom": 1.471}
{"bond": "C6-C7", "length_angstrom": 1.497}
{"bond": "C7-F8", "length_angstrom": 1.359}
{"bond": "C7-F9", "length_angstrom": 1.362}
{"bond": "C6-C4", "length_angstrom": 1.476}

{"angle": "C1-S2-O3", "value_degrees": 106.1}
{"angle": "C1-S2-C4", "value_degrees": 94.8}
{"angle": "O3-S2-C4", "value_degrees": 104.8}
{"angle": "S2-C4-N5", "value_degrees": 116.7}
{"angle": "S2-C4-C6", "value_degrees": 120.5}
{"angle": "N5-C4-C6", "value_degrees": 60.2}
{"angle": "C4-N5-C6", "value_degrees": 60.6}
{"angle": "N5-C6-C7", "value_degrees": 120.7}
{"angle": "N5-C6-C4", "value_degrees": 59.2}
{"angle": "C7-C6-C4", "value_degrees": 122.7}
{"angle": "C6-C7-F8", "value_degrees": 108.5}
{"angle": "C6-C7-F9", "value_degrees": 108.8}
{"angle": "F8-C7-F9", "value_degrees": 106.9}